Conformers (computed, gas phase, atoms numbered as in the SMILES, hydrogens last, ±0.004 eV)

C#C[C@H]1C[C@H](/C=N\C2NCCCN2)CC[C@H]1C(N)=O:

conformer: shape | relative energy (eV)
1: C4-C5-C6-N7 128°; C6-N7-C8-N9 -172°; C15-C16-C17-N18 107°; C16-C17-N18-H40 -16°; C2 on C3 axial; C6 on C5 equatorial; C17 on C16 equatorial; N7 on C8 equatorial | 0.000
2: C4-C5-C6-N7 98°; C6-N7-C8-N9 -165°; C15-C16-C17-N18 6°; C16-C17-N18-H40 14°; C2 on C3 axial; C6 on C5 equatorial; C17 on C16 equatorial; N7 on C8 equatorial | 0.008
3: C4-C5-C6-N7 106°; C6-N7-C8-N9 64°; C15-C16-C17-N18 5°; C16-C17-N18-H40 172°; C2 on C3 axial; C6 on C5 equatorial; C17 on C16 equatorial; N7 on C8 equatorial | 0.107
4: C4-C5-C6-N7 108°; C6-N7-C8-N9 -63°; C15-C16-C17-N18 64°; C16-C17-N18-H40 174°; C2 on C3 axial; C6 on C5 equatorial; C17 on C16 equatorial; N7 on C8 equatorial | 0.111

C#C[C@H]1C[C@@H](/C=N/C2NCCCN2)CC[C@@H]1C(N)=O:

1: C4-C5-C6-N7 118°; C6-N7-C8-N9 -129°; C15-C16-C17-N18 127°; C16-C17-N18-H40 169° | 0.000
2: C4-C5-C6-N7 116°; C6-N7-C8-N9 -132°; C15-C16-C17-N18 123°; C16-C17-N18-H40 170° | 0.001
3: C4-C5-C6-N7 2°; C6-N7-C8-N9 -115°; C15-C16-C17-N18 126°; C16-C17-N18-H40 20° | 0.021
4: C4-C5-C6-N7 -108°; C6-N7-C8-N9 16°; C15-C16-C17-N18 168°; C16-C17-N18-H40 12° | 0.022

C#C[C@H]1C[C@@H](/C=N\C2NCCCN2)CC[C@H]1C(N)=O:

1: C4-C5-C6-N7 -128°; C6-N7-C8-N9 173°; C15-C16-C17-N18 173°; C16-C17-N18-H40 -180°; C2 on C3 equatorial; C6 on C5 equatorial; C17 on C16 axial; N7 on C8 equatorial | 0.000
2: C4-C5-C6-N7 -130°; C6-N7-C8-N9 173°; C15-C16-C17-N18 -134°; C16-C17-N18-H40 -169°; C2 on C3 equatorial; C6 on C5 equatorial; C17 on C16 axial; N7 on C8 equatorial | 0.015
3: C4-C5-C6-N7 -114°; C6-N7-C8-N9 -59°; C15-C16-C17-N18 171°; C16-C17-N18-H40 -180°; C2 on C3 equatorial; C6 on C5 equatorial; C17 on C16 axial; N7 on C8 equatorial | 0.143
4: C4-C5-C6-N7 -122°; C6-N7-C8-N9 -159°; C15-C16-C17-N18 168°; C16-C17-N18-H40 179° | 0.172
5: C4-C5-C6-N7 -107°; C6-N7-C8-N9 69°; C15-C16-C17-N18 172°; C16-C17-N18-H40 -7° | 0.211

C#C[C@H]1C[C@H](/C=N/O)C[C@@H]1N(C)CCC:

1: C4-C5-C6-N7 123°; C6-N7-O8-H22 180°; C9-C10-N11-C12 54°; C10-N11-C13-C14 168°; N11-C13-C14-C15 -57° | 0.000
2: C4-C5-C6-N7 123°; C6-N7-O8-H22 180°; C9-C10-N11-C12 177°; C10-N11-C13-C14 -175°; N11-C13-C14-C15 55° | 0.007
3: C4-C5-C6-N7 123°; C6-N7-O8-H22 180°; C9-C10-N11-C12 176°; C10-N11-C13-C14 -175°; N11-C13-C14-C15 171° | 0.016
4: C4-C5-C6-N7 -118°; C6-N7-O8-H22 180°; C9-C10-N11-C12 53°; C10-N11-C13-C14 168°; N11-C13-C14-C15 -172° | 0.031
5: C4-C5-C6-N7 2°; C6-N7-O8-H22 -179°; C9-C10-N11-C12 176°; C10-N11-C13-C14 -175°; N11-C13-C14-C15 55° | 0.033